Bond dissociation enthalpy by substituent, computed (isolated molecules, 298.15 K, ±0.5 kcal/mol)

| substituent | molecule | product | bond dissociation enthalpy (kcal/mol) |
| --- | --- | --- | --- |
| hydroxymethyl | O=C(O)CCCCCO | O=C(O)C[CH]CCCO + [H] | 97.0 |
| fluoro | O=C(O)CCCCF | O=C(O)C[CH]CCF + [H] | 100.2 |
| isopropyl | CC(C)CCCCC(=O)O | CC(C)CC[CH]CC(=O)O + [H] | 99.6 |
| formyl | O=CCCCCC(=O)O | O=CCC[CH]CC(=O)O + [H] | 98.5 |
| cyclopropyl | O=C(O)CCCCC1CC1 | O=C(O)C[CH]CCC1CC1 + [H] | 99.9 |
| acetyl | CC(=O)CCCCC(=O)O | CC(=O)CC[CH]CC(=O)O + [H] | 98.4 |
| nitro | O=C(O)CCCC[N+](=O)[O-] | O=C(O)C[CH]CC[N+](=O)[O-] + [H] | 100.1 |
| tert-butyl | CC(C)(C)CCCCC(=O)O | CC(C)(C)CC[CH]CC(=O)O + [H] | 99.9 |
| vinyl | C=CCCCCC(=O)O | C=CCC[CH]CC(=O)O + [H] | 99.7 |
| methylthio | CSCCCCC(=O)O | CSCC[CH]CC(=O)O + [H] | 99.5 |
| methylsulfonyl | CS(=O)(=O)CCCCC(=O)O | CS(=O)(=O)CC[CH]CC(=O)O + [H] | 99.3 |
| acetamido | CC(=O)NCCCCC(=O)O | CC(=O)NCC[CH]CC(=O)O + [H] | 99.6 |
| trifluoromethyl | O=C(O)CCCCC(F)(F)F | O=C(O)C[CH]CCC(F)(F)F + [H] | 99.8 |
| dimethylamino | CN(C)CCCCC(=O)O | CN(C)CC[CH]CC(=O)O + [H] | 99.8 |
| cyano | N#CCCCCC(=O)O | N#CCC[CH]CC(=O)O + [H] | 99.5 |
| amino | NCCCCC(=O)O | NCC[CH]CC(=O)O + [H] | 97.8 |
| acetoxy | CC(=O)OCCCCC(=O)O | CC(=O)OCC[CH]CC(=O)O + [H] | 99.5 |
| methoxycarbonyl | COC(=O)CCCCC(=O)O | COC(=O)CC[CH]CC(=O)O + [H] | 99.7 |
| methoxy | COCCCCC(=O)O | COCC[CH]CC(=O)O + [H] | 98.8 |
| phenyl | O=C(O)CCCCc1ccccc1 | O=C(O)C[CH]CCc1ccccc1 + [H] | 99.6 |

| substituent | molecule | product | bond dissociation enthalpy (kcal/mol) |
| --- | --- | --- | --- |
| isopropyl | Cc1cccc2cc(C(C)C)[nH]c12 | Cc1[c]ccc2cc(C(C)C)[nH]c12 + [H] | 112.9 |
| mercapto | Cc1cccc2cc(S)[nH]c12 | Cc1[c]ccc2cc(S)[nH]c12 + [H] | 113.0 |
| hydroxy | Cc1cccc2cc(O)[nH]c12 | Cc1[c]ccc2cc(O)[nH]c12 + [H] | 113.1 |
| carbamoyl | Cc1cccc2cc(C(N)=O)[nH]c12 | Cc1[c]ccc2cc(C(N)=O)[nH]c12 + [H] | 113.1 |
| cyclopropyl | Cc1cccc2cc(C3CC3)[nH]c12 | Cc1[c]ccc2cc(C3CC3)[nH]c12 + [H] | 112.9 |
| methylthio | CSc1cc2cccc(C)c2[nH]1 | CSc1cc2cc[c]c(C)c2[nH]1 + [H] | 112.9 |
| amino | Cc1cccc2cc(N)[nH]c12 | Cc1[c]ccc2cc(N)[nH]c12 + [H] | 113.0 |
| acetoxy | CC(=O)Oc1cc2cccc(C)c2[nH]1 | CC(=O)Oc1cc2cc[c]c(C)c2[nH]1 + [H] | 113.1 |
| ethyl | CCc1cc2cccc(C)c2[nH]1 | CCc1cc2cc[c]c(C)c2[nH]1 + [H] | 112.9 |
| dimethylamino | Cc1cccc2cc(N(C)C)[nH]c12 | Cc1[c]ccc2cc(N(C)C)[nH]c12 + [H] | 113.0 |
| methoxycarbonyl | COC(=O)c1cc2cccc(C)c2[nH]1 | COC(=O)c1cc2cc[c]c(C)c2[nH]1 + [H] | 113.0 |
| benzyl | Cc1cccc2cc(Cc3ccccc3)[nH]c12 | Cc1[c]ccc2cc(Cc3ccccc3)[nH]c12 + [H] | 113.0 |
| hydroxymethyl | Cc1cccc2cc(CO)[nH]c12 | Cc1[c]ccc2cc(CO)[nH]c12 + [H] | 111.9 |
| phenyl | Cc1cccc2cc(-c3ccccc3)[nH]c12 | Cc1[c]ccc2cc(-c3ccccc3)[nH]c12 + [H] | 113.0 |
| fluoro | Cc1cccc2cc(F)[nH]c12 | Cc1[c]ccc2cc(F)[nH]c12 + [H] | 113.1 |
| nitro | Cc1cccc2cc([N+](=O)[O-])[nH]c12 | Cc1[c]ccc2cc([N+](=O)[O-])[nH]c12 + [H] | 113.1 |
| methylsulfonyl | Cc1cccc2cc(S(C)(=O)=O)[nH]c12 | Cc1[c]ccc2cc(S(C)(=O)=O)[nH]c12 + [H] | 113.1 |
| tert-butyl | Cc1cccc2cc(C(C)(C)C)[nH]c12 | Cc1[c]ccc2cc(C(C)(C)C)[nH]c12 + [H] | 111.8 |
| formyl | Cc1cccc2cc(C=O)[nH]c12 | Cc1[c]ccc2cc(C=O)[nH]c12 + [H] | 113.0 |
| vinyl | C=Cc1cc2cccc(C)c2[nH]1 | C=Cc1cc2cc[c]c(C)c2[nH]1 + [H] | 112.9 |